# Conformers (computed, gas phase, atoms numbered as in the SMILES, hydrogens last, from a machine-learned potential, ±0.4 kJ/mol)

## C#CN1CC[C@@]2(CC)NC[C@@H]2[C@H]1CC

| conformer | shape | energy above the lowest (kJ/mol) |
| --- | --- | --- |
| 1 | C5-C6-C7-C8 70°; C11-C12-C13-C14 56° | 0.0 |
| 2 | C5-C6-C7-C8 69°; C11-C12-C13-C14 -67° | 6.5 |
| 3 | C5-C6-C7-C8 -174°; C11-C12-C13-C14 -65° | 11.7 |
| 4 | C5-C6-C7-C8 -174°; C11-C12-C13-C14 -180° | 12.2 |

## CC(C)(C)c1cccc(CC[N+](=O)[O-])c1

| conformer | shape | energy above the lowest (kJ/mol) |
| --- | --- | --- |
| 1 | C1-C2-C5-C6 -1°; C8-C9-C10-C11 81°; C9-C10-C11-N12 60°; C10-C11-N12-O13 55° | 0.0 |
| 2 | C1-C2-C5-C6 -180°; C8-C9-C10-C11 99°; C9-C10-C11-N12 -62°; C10-C11-N12-O13 127° | 1.7 |
| 3 | C1-C2-C5-C6 -1°; C8-C9-C10-C11 -95°; C9-C10-C11-N12 62°; C10-C11-N12-O13 52° | 1.9 |
| 4 | C1-C2-C5-C6 0°; C8-C9-C10-C11 89°; C9-C10-C11-N12 -180°; C10-C11-N12-O13 89° | 2.6 |
| 5 | C1-C2-C5-C6 -180°; C8-C9-C10-C11 -92°; C9-C10-C11-N12 -178°; C10-C11-N12-O13 -79° | 2.8 |

## ONc1ccsc1

| conformer | shape | energy above the lowest (kJ/mol) |
| --- | --- | --- |
| 1 | H8-O1-N2-C3 123°; O1-N2-C3-C4 166° | 0.0 |
| 2 | H8-O1-N2-C3 127°; O1-N2-C3-C4 -51° | 3.6 |

## Nc1ccc(CC#Cc2ccncc2)cc1

| conformer | shape | energy above the lowest (kJ/mol) |
| --- | --- | --- |
| 1 | H17-N1-C2-C3 -28°; C4-C5-C6-C7 60° | 0.0 |
| 2 | H17-N1-C2-C3 -27°; C4-C5-C6-C7 90° | 0.3 |
| 3 | H17-N1-C2-C3 25°; C4-C5-C6-C7 89° | 0.4 |
| 4 | H17-N1-C2-C3 -157°; C4-C5-C6-C7 88° | 0.6 |
| 5 | H17-N1-C2-C3 -28°; C4-C5-C6-C7 -54° | 0.6 |

## CC(C)[C@@]12CO[C@@](C)([N+](=O)[O-])C[C@@H]1N[C@@H](C#Cc1ccnnc1)C2

| conformer | shape | energy above the lowest (kJ/mol) |
| --- | --- | --- |
| 1 | C1-C2-C4-C5 177°; O6-C7-N9-O10 177° | 0.0 |
| 2 | C1-C2-C4-C5 60°; O6-C7-N9-O10 1° | 1.3 |
| 3 | C1-C2-C4-C5 177°; O6-C7-N9-O10 179° | 3.1 |
| 4 | C1-C2-C4-C5 -71°; O6-C7-N9-O10 -7° | 5.7 |
| 5 | C1-C2-C4-C5 -63°; O6-C7-N9-O10 -179° | 8.1 |

## CC(C)[C@@]12CO[C@@](C)([N+](=O)[O-])C[C@H]1N[C@H](C#Cc1ccnnc1)C2

| conformer | shape | energy above the lowest (kJ/mol) |
| --- | --- | --- |
| 1 | C1-C2-C4-C5 55°; O6-C7-N9-O10 -151°; C2 on C4 axial; C24 on C4 equatorial; C8 on C7 axial; N9 on C7 equatorial; N14 on C13 equatorial | 0.0 |
| 2 | C1-C2-C4-C5 55°; O6-C7-N9-O10 -136°; C2 on C4 axial; C24 on C4 equatorial; C8 on C7 axial; N9 on C7 equatorial; N14 on C13 equatorial | 0.1 |
| 3 | C1-C2-C4-C5 66°; O6-C7-N9-O10 -9° | 1.2 |
| 4 | C1-C2-C4-C5 68°; O6-C7-N9-O10 -130°; C2 on C4 axial; C24 on C4 equatorial; C8 on C7 axial; N9 on C7 equatorial; N14 on C13 equatorial | 4.6 |
| 5 | C1-C2-C4-C5 -169°; O6-C7-N9-O10 55°; C2 on C4 axial; C24 on C4 equatorial; C8 on C7 axial; N9 on C7 equatorial; N14 on C13 equatorial | 5.0 |